A distorted molecule, computed positions (Å) and forces (eV/Å, ±0.009). Atoms in the order of the SMILES, hydrogens last

C#C/C=C/O[C@@H](C=C)NC(C)=O

Energy above the relaxed shape: 9.91 eV

atom x y z Fx Fy Fz
C1 4.28 -0.74 1.83 -0.68 0.84 0.13
C2 3.18 -0.27 1.44 3.24 -2.88 0.31
C3 1.91 -0.09 0.74 3.68 3.40 -1.10
C4 2.06 0.81 -0.32 -6.68 -1.39 3.01
O5 0.77 1.51 -0.80 12.16 0.99 -4.84
C6 -0.30 1.26 -0.31 -9.00 -6.11 4.61
C7 -1.39 2.16 -0.65 3.74 5.52 -2.11
C8 -2.47 1.98 -1.34 0.12 -7.65 2.34
N9 -0.82 -0.46 -0.56 1.45 5.05 3.65
C10 -1.20 -1.18 0.67 -3.09 -9.52 -28.95
C11 -1.72 -2.52 -0.02 14.87 -0.41 -0.14
O12 -1.06 -0.77 1.60 2.87 8.97 24.13
H13 5.33 -1.03 2.28 -2.90 0.91 -1.20
H14 1.11 -0.11 1.41 -1.88 -0.31 0.39
H15 2.93 0.92 -0.85 1.47 0.91 -1.55
H16 -0.35 1.12 0.72 0.42 0.15 2.17
H17 -0.93 3.35 -0.80 -1.20 -3.13 0.96
H18 -3.16 2.60 -1.53 -4.09 5.04 -1.75
H19 -2.95 0.94 -1.19 1.12 1.21 -0.91
H20 -0.80 -0.48 -1.52 -0.64 -1.50 -2.31
H21 -2.56 -2.68 0.22 -10.91 -2.80 2.83
H22 -0.83 -3.29 0.54 -3.03 1.43 -1.07
H23 -1.36 -2.75 -1.08 -1.03 1.29 1.39